## Bond strengths (computed, gas phase, 298.15 K, ±0.5 kcal/mol)

### C=CCc1ccc(-c2ccncc2)[nH]1

bond: radicals formed, bond dissociation enthalpy (kcal/mol)
- C-C: C=CCc1cc[c][nH]1 + [c]1ccncc1, 126.8
- C-H: C=CCc1[c]cc(-c2ccncc2)[nH]1 + hydrogen atom ([H]), 119.6
- C-H: C=CCc1c[c]c(-c2ccncc2)[nH]1 + hydrogen atom ([H]), 118.9
- C-H: C=CCc1ccc(-c2[c]cncc2)[nH]1 + hydrogen atom ([H]), 111.9
- C-H: [CH]=CCc1ccc(-c2ccncc2)[nH]1 + hydrogen atom ([H]), 111.4
- C-H: C=[C]Cc1ccc(-c2ccncc2)[nH]1 + hydrogen atom ([H]), 108.8
- C-H: C=CCc1ccc(-c2c[c]ncc2)[nH]1 + hydrogen atom ([H]), 107.2
- C-C: allyl radical ([CH2]C=C) + [c]1ccc(-c2ccncc2)[nH]1, 97.3
- N-H: C=CCC1=CC=C(c2ccncc2)[N]1 + hydrogen atom ([H]), 88.2
- C-C: vinyl radical ([CH]=C) + [CH2]c1ccc(-c2ccncc2)[nH]1, 85.2
- C-H: C=C[CH]c1ccc(-c2ccncc2)[nH]1 + hydrogen atom ([H]), 77.8

### C=CCc1ccc(C(C)=O)[nH]1

- C-H: C=CCc1[c]cc(C(C)=O)[nH]1 + hydrogen atom ([H]), 119.4
- C-H: C=CCc1c[c]c(C(C)=O)[nH]1 + hydrogen atom ([H]), 119.0
- C-H: [CH]=CCc1ccc(C(C)=O)[nH]1 + hydrogen atom ([H]), 111.4
- C-C: C=CCc1cc[c][nH]1 + acetyl radical (C[C]=O), 111.0
- C-H: C=[C]Cc1ccc(C(C)=O)[nH]1 + hydrogen atom ([H]), 108.8
- C-C: allyl radical ([CH2]C=C) + CC(=O)c1cc[c][nH]1, 96.7
- C-H: [CH2]C(=O)c1ccc(CC=C)[nH]1 + hydrogen atom ([H]), 96.3
- N-H: C=CCC1=CC=C(C(C)=O)[N]1 + hydrogen atom ([H]), 96.0
- C-C: C=CCc1ccc([C]=O)[nH]1 + methyl radical ([CH3]), 87.0
- C-C: vinyl radical ([CH]=C) + [CH2]c1ccc(C(C)=O)[nH]1, 85.8
- C-H: C=C[CH]c1ccc(C(C)=O)[nH]1 + hydrogen atom ([H]), 78.7

### C=CCc1ccc(F)[nH]1

- C-F: C=CCc1cc[c][nH]1 + fluorine atom ([F]), 129.0
- C-H: C=CCc1c[c]c(F)[nH]1 + hydrogen atom ([H]), 121.1
- C-H: C=CCc1[c]cc(F)[nH]1 + hydrogen atom ([H]), 119.4
- C-H: [CH]=CCc1ccc(F)[nH]1 + hydrogen atom ([H]), 111.3
- C-H: C=[C]Cc1ccc(F)[nH]1 + hydrogen atom ([H]), 108.7
- C-C: allyl radical ([CH2]C=C) + Fc1cc[c][nH]1, 97.2
- C-C: vinyl radical ([CH]=C) + [CH2]c1ccc(F)[nH]1, 86.0
- N-H: C=CCC1=CC=C(F)[N]1 + hydrogen atom ([H]), 84.0
- C-H: C=C[CH]c1ccc(F)[nH]1 + hydrogen atom ([H]), 78.2

### C=CCc1ccc(O)[nH]1

- C-H: C=CCc1c[c]c(O)[nH]1 + hydrogen atom ([H]), 120.0
- C-H: C=CCc1[c]cc(O)[nH]1 + hydrogen atom ([H]), 119.2
- C-O: C=CCc1cc[c][nH]1 + hydroxyl radical ([OH]), 115.3
- C-H: [CH]=CCc1ccc(O)[nH]1 + hydrogen atom ([H]), 111.2
- C-H: C=[C]Cc1ccc(O)[nH]1 + hydrogen atom ([H]), 108.4
- C-C: allyl radical ([CH2]C=C) + Oc1cc[c][nH]1, 96.9
- C-C: vinyl radical ([CH]=C) + [CH2]c1ccc(O)[nH]1, 85.0
- N-H: C=CCC1=CC=C(O)[N]1 + hydrogen atom ([H]), 78.6
- C-H: C=C[CH]c1ccc(O)[nH]1 + hydrogen atom ([H]), 77.2
- O-H: C=CCc1ccc([O])[nH]1 + hydrogen atom ([H]), 66.4

### C=CCc1ccc(SC)[nH]1

- C-H: C=CCc1c[c]c(SC)[nH]1 + hydrogen atom ([H]), 119.6
- C-H: C=CCc1[c]cc(SC)[nH]1 + hydrogen atom ([H]), 119.0
- C-H: [CH]=CCc1ccc(SC)[nH]1 + hydrogen atom ([H]), 111.8
- C-H: C=[C]Cc1ccc(SC)[nH]1 + hydrogen atom ([H]), 108.7
- C-C: allyl radical ([CH2]C=C) + CSc1cc[c][nH]1, 96.3
- C-H: [CH2]Sc1ccc(CC=C)[nH]1 + hydrogen atom ([H]), 94.8
- C-S: C=CCc1cc[c][nH]1 + C[S], 94.3
- C-C: vinyl radical ([CH]=C) + [CH2]c1ccc(SC)[nH]1, 86.3
- N-H: C=CCC1=CC=C(SC)[N]1 + hydrogen atom ([H]), 85.7
- C-H: C=C[CH]c1ccc(SC)[nH]1 + hydrogen atom ([H]), 77.9
- C-S: C=CCc1ccc([S])[nH]1 + methyl radical ([CH3]), 57.0

### C=CCc1ccc[nH]1

- C-H: C=CCc1cc[c][nH]1 + hydrogen atom ([H]), 119.6
- C-H: C=CCc1[c]cc[nH]1 + hydrogen atom ([H]), 119.3
- C-H: C=CCc1c[c]c[nH]1 + hydrogen atom ([H]), 119.2
- C-H: [CH]=CCc1ccc[nH]1 + hydrogen atom ([H]), 111.2
- C-H: C=[C]Cc1ccc[nH]1 + hydrogen atom ([H]), 108.5
- C-C: allyl radical ([CH2]C=C) + [c]1ccc[nH]1, 96.5
- N-H: C=CCC1=CC=C[N]1 + hydrogen atom ([H]), 92.9
- C-C: vinyl radical ([CH]=C) + [CH2]c1ccc[nH]1, 86.3
- C-H: C=C[CH]c1ccc[nH]1 + hydrogen atom ([H]), 78.5

### C=Cc1ccc(-c2ccccc2)[nH]1

- C-C: C=Cc1cc[c][nH]1 + phenyl radical ([c]1ccccc1), 126.3
- C-C: vinyl radical ([CH]=C) + [c]1ccc(-c2ccccc2)[nH]1, 125.3
- C-H: C=Cc1[c]cc(-c2ccccc2)[nH]1 + hydrogen atom ([H]), 119.2
- C-H: C=Cc1c[c]c(-c2ccccc2)[nH]1 + hydrogen atom ([H]), 118.9
- C-H: C=Cc1ccc(-c2cc[c]cc2)[nH]1 + hydrogen atom ([H]), 112.8
- C-H: C=Cc1ccc(-c2c[c]ccc2)[nH]1 + hydrogen atom ([H]), 112.3
- C-H: C=Cc1ccc(-c2[c]cccc2)[nH]1 + hydrogen atom ([H]), 111.2
- C-H: [CH]=Cc1ccc(-c2ccccc2)[nH]1 + hydrogen atom ([H]), 110.8
- C-H: C=[C]c1ccc(-c2ccccc2)[nH]1 + hydrogen atom ([H]), 102.7
- N-H: C=CC1=CC=C(c2ccccc2)[N]1 + hydrogen atom ([H]), 83.8

### C=Cc1ccc(-c2cccs2)[nH]1

- C-C: C=Cc1cc[c][nH]1 + [c]1cccs1, 131.4
- C-C: vinyl radical ([CH]=C) + [c]1ccc(-c2cccs2)[nH]1, 125.6
- C-H: C=Cc1[c]cc(-c2cccs2)[nH]1 + hydrogen atom ([H]), 119.7
- C-H: C=Cc1c[c]c(-c2cccs2)[nH]1 + hydrogen atom ([H]), 119.6
- C-H: C=Cc1ccc(-c2cc[c]s2)[nH]1 + hydrogen atom ([H]), 117.5
- C-H: C=Cc1ccc(-c2c[c]cs2)[nH]1 + hydrogen atom ([H]), 115.4
- C-H: C=Cc1ccc(-c2[c]ccs2)[nH]1 + hydrogen atom ([H]), 114.7
- C-H: [CH]=Cc1ccc(-c2cccs2)[nH]1 + hydrogen atom ([H]), 110.9
- C-H: C=[C]c1ccc(-c2cccs2)[nH]1 + hydrogen atom ([H]), 102.6
- N-H: C=CC1=CC=C(c2cccs2)[N]1 + hydrogen atom ([H]), 81.9